**Computed reaction thermochemistry (isolated molecules, 298.15 K, from a machine-learned potential, ±0.6 kcal/mol)**

| reaction | ΔH (kcal/mol) | Gibbs energy of reaction (kcal/mol) |
| --- | --- | --- |
| COCCO + ClCl (chlorine) = COCC(O)Cl + Cl (hydrogen chloride) | -32.6 | -32.1 |
| CC(=O)Oc1ccnc(CN)c1 + O (water) = CC(=O)O (acetic acid) + NCc1cc(O)ccn1 | -3.8 | -5.0 |
| NC(Oc1ccccc1)c1ccccc1 + ClCl (chlorine) = NC(Oc1ccccc1Cl)c1ccccc1 + Cl (hydrogen chloride) | -27.2 | -26.6 |
| C#CCC1C=CCC=C1 + [H][H] (hydrogen) = C=CCC1C=CCC=C1 | -39.7 | -30.9 |